## Computed conformers (gas phase, atoms numbered as in the SMILES, hydrogens last, ±0.004 eV)

### Nc1ccc([C@H](O)/C=C\C(=O)C2CC2)cc1

conformer	shape	ΔE (eV)
1	H17-N1-C2-C3 -154°; C4-C5-C6-O7 19°; C5-C6-O7-H22 169°; C5-C6-C8-C9 -167°; C8-C9-C10-O11 -20°; hydrogen bond O7-H···O11 1.94 Å	0.000
2	H17-N1-C2-C3 27°; C4-C5-C6-O7 41°; C5-C6-O7-H22 52°; C5-C6-C8-C9 -97°; C8-C9-C10-O11 15°	0.028
3	H17-N1-C2-C3 26°; C4-C5-C6-O7 -141°; C5-C6-O7-H22 53°; C5-C6-C8-C9 -95°; C8-C9-C10-O11 12°	0.030
4	H17-N1-C2-C3 -28°; C4-C5-C6-O7 -139°; C5-C6-O7-H22 -77°; C5-C6-C8-C9 99°; C8-C9-C10-O11 -8°; hydrogen bond O7-H···O11 1.75 Å	0.047
5	H17-N1-C2-C3 156°; C4-C5-C6-O7 -156°; C5-C6-O7-H22 168°; C5-C6-C8-C9 -162°; C8-C9-C10-O11 -23°; hydrogen bond O7-H···O11 2.00 Å	0.075

### C#Cc1ccc(C=C)[nH]1

conformer	shape	ΔE (eV)
1	C5-C6-C7-C8 -180°	0.000
2	C5-C6-C7-C8 0°	0.043

### CC[C@@H]1CC[C@@H](c2ccc(N)cc2)CC1

conformer	shape	ΔE (eV)
1	C1-C2-C3-C4 -174°; C5-C6-C7-C8 -120°; C9-C10-N11-H29 155°; C2 on C3 equatorial; C7 on C6 equatorial	0.000
2	C1-C2-C3-C4 63°; C5-C6-C7-C8 -116°; C9-C10-N11-H29 -156°; C2 on C3 equatorial; C7 on C6 equatorial	0.037
3	C1-C2-C3-C4 -176°; C5-C6-C7-C8 177°; C9-C10-N11-H29 156°; C2 on C3 axial; C7 on C6 axial	0.180
4	C1-C2-C3-C4 -176°; C5-C6-C7-C8 178°; C9-C10-N11-H29 -156°; C2 on C3 axial; C7 on C6 axial	0.180
5	C1-C2-C3-C4 -178°; C5-C6-C7-C8 -146°; C9-C10-N11-H29 28°	0.295

### c1ccc(OCc2n[nH]c(Cc3cnc4c(n3)CCNC4)n2)cc1

conformer	shape	ΔE (eV)
1	C3-C4-O5-C6 177°; C4-O5-C6-C7 -71°; O5-C6-C7-N8 126°; N9-C10-C11-C12 -46°; C10-C11-C12-C13 -124°	0.000
2	C3-C4-O5-C6 175°; C4-O5-C6-C7 -70°; O5-C6-C7-N8 124°; N9-C10-C11-C12 -45°; C10-C11-C12-C13 -129°; hydrogen bond N9-H···N17 2.27 Å	0.015
3	C3-C4-O5-C6 3°; C4-O5-C6-C7 179°; O5-C6-C7-N8 107°; N9-C10-C11-C12 46°; C10-C11-C12-C13 127°; hydrogen bond N9-H···N17 2.29 Å	0.037
4	C3-C4-O5-C6 175°; C4-O5-C6-C7 -67°; O5-C6-C7-N8 -48°; N9-C10-C11-C12 -42°; C10-C11-C12-C13 -129°; hydrogen bond N9-H···N17 2.26 Å	0.039
5	C3-C4-O5-C6 167°; C4-O5-C6-C7 88°; O5-C6-C7-N8 89°; N9-C10-C11-C12 44°; C10-C11-C12-C13 128°; hydrogen bond N9-H···N17 2.28 Å	0.040

### O/C(=C/[SiH3])Cc1ccc(F)cc1

conformer	shape	ΔE (eV)
1	H13-O1-C2-C3 -3°; O1-C2-C5-C6 -78°; C2-C5-C6-C7 80°	0.000
2	H13-O1-C2-C3 -3°; O1-C2-C5-C6 -76°; C2-C5-C6-C7 -94°	0.000
3	H13-O1-C2-C3 -3°; O1-C2-C5-C6 -72°; C2-C5-C6-C7 -95°	0.001
4	H13-O1-C2-C3 -2°; O1-C2-C5-C6 -72°; C2-C5-C6-C7 89°	0.002
5	H13-O1-C2-C3 -167°; O1-C2-C5-C6 -55°; C2-C5-C6-C7 -65°	0.036

### O/C(=C\[SiH3])Cc1ccc(F)cc1

conformer	shape	ΔE (eV)
1	H13-O1-C2-C3 0°; O1-C2-C5-C6 178°; C2-C5-C6-C7 -88°	0.000
2	H13-O1-C2-C3 -2°; O1-C2-C5-C6 -68°; C2-C5-C6-C7 -91°	0.029
3	H13-O1-C2-C3 -2°; O1-C2-C5-C6 -70°; C2-C5-C6-C7 -92°	0.030
4	H13-O1-C2-C3 164°; O1-C2-C5-C6 53°; C2-C5-C6-C7 58°	0.061
5	H13-O1-C2-C3 179°; O1-C2-C5-C6 -180°; C2-C5-C6-C7 -89°	0.099